# Bond lengths and angles, computed (isolated molecules, atoms numbered as in the SMILES, hydrogens last)

## C/N=C(/C[Si](C)(C)C)C(F)(F)F

bond,length (Å)
C1-N2,1.451
N2=C3,1.269
C3-C4,1.494
C4-Si5,1.897
Si5-C6,1.866
Si5-C7,1.866
Si5-C8,1.863
C3-C9,1.533
C9-F10,1.335
C9-F11,1.340
C9-F12,1.338

angle,value (degrees)
C1-N2-C3,123.5
N2-C3-C4,120.4
N2-C3-C9,122.9
C4-C3-C9,116.7
C3-C4-Si5,113.6
C4-Si5-C6,110.8
C4-Si5-C7,107.0
C4-Si5-C8,108.0
C6-Si5-C7,110.1
C6-Si5-C8,110.1
C7-Si5-C8,110.7
C3-C9-F10,112.2
C3-C9-F11,111.8
C3-C9-F12,111.4

## C/N=C(\C[Si](C)(C)C)C(F)(F)F

bond,length (Å)
C1-N2,1.454
N2=C3,1.268
C3-C4,1.493
C4-Si5,1.913
Si5-C6,1.867
Si5-C7,1.863
Si5-C8,1.865
C3-C9,1.517
C9-F10,1.342
C9-F11,1.348
C9-F12,1.319

angle,value (degrees)
C1-N2-C3,117.5
N2-C3-C4,128.8
N2-C3-C9,116.2
C4-C3-C9,115.0
C3-C4-Si5,114.4
C4-Si5-C6,107.2
C4-Si5-C7,108.7
C4-Si5-C8,110.6
C6-Si5-C7,110.0
C6-Si5-C8,110.3
C7-Si5-C8,110.0
C3-C9-F10,110.3
C3-C9-F11,110.0
C3-C9-F12,114.0

## C/N=C(/C[Si](C)(C)C)C(F)F

bond,length (Å)
C1-N2,1.451
N2=C3,1.273
C3-C4,1.494
C4-Si5,1.894
Si5-C6,1.863
Si5-C7,1.868
Si5-C8,1.866
C3-C9,1.523
C9-F10,1.356
C9-F11,1.361

angle,value (degrees)
C1-N2-C3,121.7
N2-C3-C4,120.2
N2-C3-C9,122.4
C4-C3-C9,117.5
C3-C4-Si5,112.1
C4-Si5-C6,107.9
C4-Si5-C7,110.2
C4-Si5-C8,108.2
C6-Si5-C7,109.6
C6-Si5-C8,110.8
C7-Si5-C8,110.1
C3-C9-F10,111.2
C3-C9-F11,109.6
F10-C9-F11,107.0